Calculated enthalpies of isomers (isolated molecules, 298.15 K):

C13H13NO2 (±0.7 kcal/mol)

isomer,enthalpy above the lowest of these (kcal/mol)
CN(C)c1cccc2ccc(C(=O)O)cc12,0.0
C=C[C@H](Cc1ccc(C#N)cc1)OC(C)=O,20.7

C9H18O (±0.2 kcal/mol)

isomer,enthalpy above the lowest of these (kcal/mol)
CC[C@H]1CC[C@H](COC)C1,0.0
CC[C@H]1CC[C@@H](COC)C1,0.1